# Conformers of OCCCCCCBr (computed, gas phase, atoms numbered as in the SMILES, hydrogens last, machine-learned potential, ±0.004 eV)

conformer: shape | energy above the lowest (eV)
1: H9-O1-C2-C3 -75°; O1-C2-C3-C4 56°; C2-C3-C4-C5 61°; C3-C4-C5-C6 -176°; C4-C5-C6-C7 55° | 0.000
2: H9-O1-C2-C3 -180°; O1-C2-C3-C4 -62°; C2-C3-C4-C5 -180°; C3-C4-C5-C6 -177°; C4-C5-C6-C7 -180° | 0.019
3: H9-O1-C2-C3 178°; O1-C2-C3-C4 -63°; C2-C3-C4-C5 -179°; C3-C4-C5-C6 180°; C4-C5-C6-C7 180° | 0.025
4: H9-O1-C2-C3 -65°; O1-C2-C3-C4 -61°; C2-C3-C4-C5 180°; C3-C4-C5-C6 179°; C4-C5-C6-C7 -179° | 0.030
5: H9-O1-C2-C3 -66°; O1-C2-C3-C4 -61°; C2-C3-C4-C5 179°; C3-C4-C5-C6 -180°; C4-C5-C6-C7 -180° | 0.038